Distorted molecules, calculated positions (Å) and forces (meV/Å, ±9). Atoms in the order of the SMILES, hydrogens last

CN(C)/C=C\Cc1ccccc1

Energy above the relaxed shape: 6229 meV

atom x y z Fx Fy Fz
C1 -0.617 -1.375 -1.627 1022 -2979 -1516
N2 0.737 -1.061 -1.904 2288 -390 -3860
C3 1.239 -1.727 -3.207 2285 841 3273
C4 1.736 -0.842 -1.030 2747 564 1880
C5 1.735 -0.742 0.331 -191 929 680
C6 0.630 -0.777 1.322 -4884 -461 -4466
C7 -0.331 0.590 1.553 14759 -8854 -14822
C8 -0.275 1.382 0.547 -163 8399 -6484
C9 -1.038 2.632 0.706 358 -3078 2465
C10 -1.805 2.846 1.886 2876 -6854 -305
C11 -1.837 1.687 2.846 -1 4991 -3851
C12 -0.969 0.659 2.493 -13384 309 22016
H13 -1.191 -1.430 -2.582 170 575 1078
H14 -0.922 -0.822 -0.840 -1724 2523 1797
H15 -0.624 -2.363 -1.167 -384 -745 -294
H16 2.251 -1.281 -3.507 -1367 -757 744
H17 0.574 -1.394 -3.901 -1906 111 -2220
H18 1.325 -2.821 -3.041 -195 582 -469
H19 2.837 -0.685 -1.430 -2653 -366 173
H20 2.594 -0.313 0.822 764 -191 -551
H21 -0.113 -1.673 0.930 1031 2331 593
H22 0.786 -1.233 2.194 1612 -1016 3825
H23 0.429 1.444 -0.449 -1745 -1045 2860
H24 -0.924 3.333 -0.027 5 1922 -1729
H25 -2.359 3.641 2.065 -2318 3666 620
H26 -2.515 1.899 3.657 349 -997 568
H27 -0.982 -0.010 3.437 648 -11 -2005

CC(=O)O/C=C(/O)C[Si](C)(C)C

Energy above the relaxed shape: 10037 meV

atom x y z Fx Fy Fz
C1 3.027 -1.813 -1.906 -834 -1823 -251
C2 2.450 -0.308 -2.212 2729 -11085 10146
O3 2.648 0.219 -3.165 126 5964 -7450
O4 2.081 -0.056 -0.879 -2665 4561 -4117
C5 1.273 1.224 -1.178 -2307 -2400 8879
C6 0.491 1.575 0.086 5840 1625 -10136
O7 0.226 2.941 0.014 -1821 211 2234
C8 0.384 0.676 1.177 -8867 11450 2809
Si9 -1.363 0.091 1.067 1356 -6965 272
C10 -2.710 1.001 0.443 5771 8456 982
C11 -1.053 -1.408 -0.338 -8605 2429 4450
C12 -1.779 -0.886 2.787 9798 8273 -217
H13 3.849 -1.764 -1.110 -1078 240 -1247
H14 2.134 -2.446 -1.331 2305 1438 -1875
H15 3.465 -2.379 -2.866 -1215 1254 2155
H16 1.591 1.725 -2.026 237 1262 -1102
H17 0.294 3.412 -0.838 233 -1386 466
H18 0.286 1.555 2.075 819 -2621 -1469
H19 1.027 0.034 1.248 7042 -6858 956
H20 -2.391 1.642 -0.487 -1242 -1263 1720
H21 -2.801 1.901 1.491 373 -1939 -3004
H22 -3.589 0.664 0.562 -6416 -2845 -80
H23 -0.698 -1.005 -1.145 652 2661 -5415
H24 -0.284 -1.902 -0.112 5773 -4696 2862
H25 -2.017 -2.041 -0.360 1723 981 -552
H26 -0.974 -1.545 2.989 823 -668 13
H27 -2.551 -1.340 2.658 -9421 -4822 -625
H28 -1.637 -0.015 3.512 -1124 -1438 -405

CN(N)C(=O)O

Energy above the relaxed shape: 5188 meV

atom x y z Fx Fy Fz
C1 0.889 -0.337 -1.119 -7873 4589 -1846
N2 -0.055 0.222 0.039 1781 1989 -20522
N3 -1.284 0.789 -0.809 650 -10740 -848
C4 0.059 -0.047 1.169 -8160 366 8467
O5 -1.025 0.285 1.696 -365 390 4728
O6 0.911 -0.801 1.642 5133 -2754 3774
H7 0.598 -1.272 -1.511 -931 -609 -648
H8 1.704 -0.416 -0.716 9000 -1285 4510
H9 1.031 0.546 -1.812 -735 -1536 293
H10 -2.189 0.084 -0.558 3253 2768 -282
H11 -1.382 1.589 -0.431 -1600 7102 3798
H12 0.873 -0.717 2.633 -152 -281 -1425

CO/C(=C\CCO)C1CC1

Energy above the relaxed shape: 1039 meV

atom x y z Fx Fy Fz
C1 2.194 0.504 -0.365 5343 1909 5746
O2 1.213 0.180 0.547 -1301 -505 -951
C3 0.077 -0.174 -0.151 -1059 -292 442
C4 -1.105 0.198 0.353 -10 -54 -72
C5 -1.280 1.070 1.563 11 -26 5
C6 -1.241 0.290 2.872 -24 -21 9
O7 0.057 -0.175 3.199 6 11 -16
C8 0.279 -1.018 -1.350 -63 -35 -6
C9 -0.800 -1.167 -2.379 -51 -8 -21
C10 0.430 -0.378 -2.712 -28 -14 -21
H11 2.701 -0.260 -0.847 133 -1593 -1344
H12 2.118 1.418 -0.852 -918 1285 -1371
H13 3.117 0.827 0.495 -2046 -709 -2457
H14 -1.991 -0.203 -0.118 -24 34 -15
H15 -2.242 1.580 1.496 -5 13 1
H16 -0.502 1.835 1.597 0 3 2
H17 -1.566 0.932 3.692 7 -4 -5
H18 -1.935 -0.556 2.813 11 17 3
H19 0.582 -0.200 2.394 3 -13 48
H20 0.895 -1.892 -1.177 -2 5 -8
H21 -0.918 -2.139 -2.831 4 14 19
H22 -1.717 -0.617 -2.233 15 -9 -3
H23 0.327 0.696 -2.758 6 -13 2
H24 1.151 -0.805 -3.393 -5 3 14